Isomers of C9H12O3S, computed (isolated molecules, 298.15 K, from a machine-learned potential, ±2 kJ/mol):

isomer	enthalpy above the lowest of these (kJ/mol)
CC(=O)CC(O)(O)Cc1cccs1	0
CO[C@](O)(CS)Oc1ccccc1	52
CO[C@](O)(Cc1cccs1)C(C)=O	60
CO[C@](O)(Cc1cccs1)[C@H]1CO1	179